Bonds broken and formed, computed (gas phase, 298.15 K, bond dissociation enthalpies in kJ/mol, ±2 kJ/mol)

CC(=O)OC1COOC1 + ClCl -> CC(=O)OCl + ClC1COOC1; broken O-C in CC(=O)OC1COOC1 375, Cl-Cl in ClCl 242; formed O-Cl in CC(=O)OCl 197, C-Cl in ClC1COOC1 348; ΔH 617 - 545 = 72 kJ/mol